**Isomers of C11H12OS (computed, isolated molecules, 298.15 K, from a machine-learned potential, ±0.2 kcal/mol)**

isomer                 enthalpy above the lowest of these (kcal/mol)
O=C(/C=C/S)CCc1ccccc1  2.0
O=C(/C=C\S)CCc1ccccc1  0.0